## Calculated conformers of C=C[C@@H](S/C=C\C(=C)C)[C@H]1CO1 (gas phase, atoms numbered as in the SMILES, hydrogens last, ±0.4 kJ/mol)

| conformer | shape | ΔE (kJ/mol) |
| --- | --- | --- |
| 1 | C1-C2-C3-S4 115°; C2-C3-S4-C5 -178°; C3-S4-C5-C6 -180°; C5-C6-C7-C8 -180°; C2-C3-C10-C11 86° | 0.00 |
| 2 | C1-C2-C3-S4 -120°; C2-C3-S4-C5 -166°; C3-S4-C5-C6 -179°; C5-C6-C7-C8 -178°; C2-C3-C10-C11 87° | 0.02 |
| 3 | C1-C2-C3-S4 119°; C2-C3-S4-C5 -61°; C3-S4-C5-C6 -175°; C5-C6-C7-C8 -179°; C2-C3-C10-C11 91° | 0.54 |
| 4 | C1-C2-C3-S4 -125°; C2-C3-S4-C5 59°; C3-S4-C5-C6 169°; C5-C6-C7-C8 179°; C2-C3-C10-C11 87° | 1.01 |